# Effects of one substituent (calculated, isolated molecules, 298.15 K, ±1.7 kJ/mol)

## Bond dissociation enthalpy

substituent: molecule; product; bond dissociation enthalpy (kJ/mol)
methylsulfonyl: CS(=O)(=O)COC(=O)CN; [CH2]C(=O)OCS(C)(=O)=O + [NH2]; 344.2
mercapto: NCC(=O)OCS; [NH2] + [CH2]C(=O)OCS; 344.5
ethynyl: C#CCOC(=O)CN; C#CCOC([CH2])=O + [NH2]; 344.8
hydroxymethyl: NCC(=O)OCCO; [NH2] + [CH2]C(=O)OCCO; 344.9
methylthio: CSCOC(=O)CN; [CH2]C(=O)OCSC + [NH2]; 344.9
aminomethyl: NCCOC(=O)CN; [CH2]C(=O)OCCN + [NH2]; 345.3
ethyl: CCCOC(=O)CN; [CH2]C(=O)OCCC + [NH2]; 345.9
carboxy: NCC(=O)OCC(=O)O; [NH2] + [CH2]C(=O)OCC(=O)O; 346.0

cyano: N#CCCN=[N+]=[N-]; [CH2]C#N + [CH2]N=[N+]=[N-]; 307.4
acetyl: CC(=O)CCN=[N+]=[N-]; [CH2]C(C)=O + [CH2]N=[N+]=[N-]; 319.1
acetamido: CC(=O)NCCN=[N+]=[N-]; [CH2]NC(C)=O + [CH2]N=[N+]=[N-]; 320.3
nitro: [N-]=[N+]=NCC[N+](=O)[O-]; [CH2]N=[N+]=[N-] + [CH2][N+](=O)[O-]; 338.4
isopropyl: CC(C)CCN=[N+]=[N-]; [CH2]C(C)C + [CH2]N=[N+]=[N-]; 341.1
H: CCN=[N+]=[N-]; [CH3] + [CH2]N=[N+]=[N-]; 343.2
aminomethyl: [N-]=[N+]=NCCCN; [CH2]N=[N+]=[N-] + [CH2]CN; 344.9
fluoro: [N-]=[N+]=NCCF; [CH2]N=[N+]=[N-] + [CH2]F; 347.6

## Deprotonation enthalpy

substituent: molecule; product; deprotonation enthalpy (kJ/mol)
4-cyanophenyl: N#CCC#Cc1ccc(C#N)cc1; N#C[CH-]C#Cc1ccc(C#N)cc1; 1383.4
4-methylphenyl: Cc1ccc(C#CCC#N)cc1; Cc1ccc(C#C[CH-]C#N)cc1; 1438.3
phenoxy: N#CCC#COc1ccccc1; N#C[CH-]C#COc1ccccc1; 1440.5
methoxymethyl: COCC#CCC#N; COCC#C[CH-]C#N; 1449.1
4-aminophenyl: N#CCC#Cc1ccc(N)cc1; N#C[CH-]C#Cc1ccc(N)cc1; 1450.4
benzyl: N#CCC#CCc1ccccc1; N#C[CH-]C#CCc1ccccc1; 1463.5
H: cyanomethylacetylene (C#CCC#N); C#C[CH-]C#N; 1463.7
allyl: C=CCC#CCC#N; C=CCC#C[CH-]C#N; 1471.3